Calculated geometry (gas phase, Å, at the energy minimum)

C[Si](C)(C)[C@@H]1SC[C@@H]([C@@H](Cl)c2cnoc2)c2c[nH]cc21, C14H19ClN2OSSi:

Rotational constants (GHz): 0.441, 0.181, 0.141

39
C[Si](C)(C)[C@@H]1SC[C@@H]([C@@H](Cl)c2cnoc2)c2c[nH]cc21 C14H19ClN2OSSi
H 1.2680 0.2056 -1.1838
C -2.1490 -2.4435 -2.3811
H -2.2107 -0.9038 0.3355
H 0.9639 -1.5603 -2.5132
N 1.2977 5.4413 -1.2177
C -0.2771 -1.5964 2.3197
C -0.2879 -0.7390 1.2405
C 1.0405 1.4016 0.5882
N 0.7002 -1.1802 3.1827
H -0.2139 -4.0221 0.7390
C 1.3191 -0.0721 2.6844
H -0.7341 2.4489 1.2297
H -2.0826 -1.5653 -3.0227
Cl 0.9786 3.2065 2.6382
C 0.8594 -2.3665 -1.7867
H -1.6097 4.1419 -0.7718
H 2.5819 4.4689 0.0617
C 0.6612 1.0448 -0.8490
H 2.1063 0.4237 3.2228
H -0.8806 -2.4596 2.5360
H -3.1534 -2.4756 -1.9550
H 2.1137 1.6141 0.6107
C 0.4204 3.8088 0.0885
H -1.0018 -4.8246 -0.6191
C 0.7312 0.2370 1.4790
H -2.0262 -3.3311 -3.0041
H 0.8296 1.8795 -1.5269
C -0.5580 4.3485 -0.6779
H 0.9185 -1.6162 4.0575
Si -0.8513 -2.4014 -1.0407
H -1.9708 -3.9470 0.5600
O -0.0673 5.3166 -1.4651
C 1.5715 4.5485 -0.3047
S -1.0921 0.6395 -1.0188
C -1.0245 -3.9368 0.0158
H 1.0531 -3.3066 -2.3066
C 0.3117 2.6799 1.0483
C -1.1614 -0.8606 0.0258
H 1.6258 -2.2470 -1.0192

C[Si](C)(C)[C@@H]1SC[C@H]([C@@H](Cl)c2cnoc2)c2c[nH]cc21, C14H19ClN2OSSi:

Rotational constants (GHz): 0.395, 0.205, 0.177

39
C[Si](C)(C)[C@@H]1SC[C@H]([C@@H](Cl)c2cnoc2)c2c[nH]cc21 C14H19ClN2OSSi
C -0.9917 -1.8666 1.3024
C 1.8857 1.4951 0.3647
C 1.0693 -0.4616 1.1275
N -1.7106 -0.5349 4.6799
O -2.3063 0.4120 3.8499
H -2.1342 0.2489 -1.2496
C -1.2167 -1.4405 3.8787
H 0.9490 -2.3866 2.0263
H 2.2661 2.2418 2.3008
C 1.4361 0.3101 2.2077
H -2.3015 1.9147 -1.8092
C 1.0053 -2.5898 -0.1021
H 2.0929 -0.1448 -2.0069
H 1.3763 0.1107 3.2635
H -1.1237 0.9581 -4.6156
H -1.3602 1.5688 -0.3543
Cl -1.5909 -3.5694 1.3762
H 2.0937 -2.6343 -0.1152
H 0.6128 -3.6042 -0.1403
C 0.7164 2.6973 -2.6393
H -1.4351 -1.4412 0.4051
C 0.5379 -1.8631 1.1578
C -2.1440 0.0258 2.5759
H -0.9721 -0.6758 -3.9663
Si -0.0718 1.0198 -2.3860
H -0.7136 -2.2944 4.3022
H -2.5560 0.6763 1.8240
C -0.4694 0.2872 -4.0561
H 0.4367 0.1383 -4.6457
C -1.6140 1.2020 -1.3506
C -1.4576 -1.1393 2.5092
S 0.4056 -1.7989 -1.6103
H 0.0924 3.2940 -3.3075
H 0.8148 3.2486 -1.7048
H 2.2586 2.3317 -0.1985
N 1.9290 1.4886 1.7324
C 1.3506 0.2935 -0.0523
C 1.1363 -0.1337 -1.4764
H 1.7037 2.6157 -3.0969

C[Si](C)(C)[C@@H]1SC[C@H]([C@H](Cl)c2cnoc2)c2c[nH]cc21, C14H19ClN2OSSi:

Rotational constants (GHz): 0.407, 0.199, 0.161

39
C[Si](C)(C)[C@@H]1SC[C@H]([C@H](Cl)c2cnoc2)c2c[nH]cc21 C14H19ClN2OSSi
H -2.8422 1.5742 -3.1137
H -1.8217 3.1928 0.7675
H -1.5114 -0.9210 -3.2698
C -2.1291 3.1840 -0.2785
C 1.7526 -0.9004 1.2001
H 1.7219 1.3724 3.2035
C -1.5737 0.1849 -0.4924
H 0.0901 -2.8205 -3.5523
C 2.4196 -1.7694 3.5858
H -0.4819 -1.2989 2.7765
H -1.5181 -2.0153 1.5353
C -1.8137 1.9290 -3.0279
H -3.2057 3.0083 -0.3091
C -0.6912 -1.3271 1.7082
N 2.5522 -1.2952 4.7951
H -1.7889 2.9568 -3.3950
C 0.6296 2.1905 -1.2073
C 0.5286 -1.7843 0.9050
H -2.6441 -0.0231 -0.5808
H -1.9424 4.1767 -0.6917
H 0.9784 2.3142 -0.1816
O 2.2640 0.0641 4.6971
C 0.6001 -2.6594 -1.5162
H 1.6067 0.0803 0.7561
Si -1.2096 1.8870 -1.2582
C -0.7916 -0.9147 -1.1535
H 1.3201 -3.4564 -1.4637
H -1.1859 1.3293 -3.6859
C 2.0469 -0.7635 2.6495
H 0.7799 -2.8016 1.2208
S -1.1970 0.3548 1.2848
H 2.6093 -2.8157 3.4115
C 1.9716 0.3484 3.4199
H 0.8835 3.0971 -1.7592
H 1.1745 1.3588 -1.6572
C 0.1610 -1.7896 -0.5451
C -0.8925 -1.2968 -2.4751
N -0.0450 -2.3521 -2.6773
Cl 3.1955 -1.5986 0.3744

C[Si](C)(C)[C@@H]1SC[C@@H]1OCc1nnno1, C8H15N3O2SSi:

Rotational constants (GHz): 0.862, 0.299, 0.276

30
C[Si](C)(C)[C@@H]1SC[C@@H]1OCc1nnno1 C8H15N3O2SSi
H -1.7041 0.4923 0.6863
C 0.8893 -0.9028 3.4131
H 0.1568 1.8564 -0.3005
H 0.1379 -1.1093 4.1769
H -1.0408 -2.5203 0.2989
N -2.1519 2.8113 -2.5628
N -1.2795 3.0854 -3.4093
C -0.5978 -2.5294 1.2941
H 1.3585 0.0514 3.6555
H 1.5544 2.1618 -1.3791
H 2.2736 -1.2310 0.5484
N -0.4290 2.0231 -3.6435
H -0.8130 1.4394 1.8916
C -1.2207 0.4538 1.6625
H -1.9868 0.2325 2.4078
C 1.1608 0.0012 -0.9025
H 1.6506 -1.6817 3.4781
H 1.9737 -0.2270 -1.5995
H -1.3689 -2.8164 2.0109
S 2.2230 1.2348 0.8346
O -0.0365 -0.6015 -1.3711
Si 0.1078 -0.8539 1.7187
H 0.1757 -3.2988 1.3145
H -1.0875 -1.0073 -3.0373
C 1.1394 1.5100 -0.6162
O -1.9326 1.4601 -2.1580
C -0.8773 1.0894 -2.8646
C 1.5132 -0.4495 0.5144
H 0.5446 -0.3785 -3.3536
C -0.3327 -0.2954 -2.7083